Relaxed molecules: computed positions (Å); atoms in the order of the SMILES, hydrogens last

C1: at (-1.127, 2.241, 1.078)
O2: at (-0.673, 1.225, 0.202)
C3: at (0.082, 0.214, 0.876)
C4: at (-0.843, -0.837, 1.476)
C5: at (-1.336, -1.617, 0.254)
C6: at (-0.149, -1.615, -0.738)
C7: at (0.862, -0.593, -0.167)
P8: at (1.711, 0.454, -1.359)
O9: at (2.707, 1.333, -0.748)
O10: at (2.312, -0.546, -2.438)
O11: at (0.555, 1.123, -2.200)
H12: at (-0.280, 2.751, 1.543)
H13: at (-1.695, 2.949, 0.483)
H14: at (-1.774, 1.833, 1.857)
H15: at (0.745, 0.694, 1.599)
H16: at (-1.650, -0.404, 2.067)
H17: at (-0.255, -1.478, 2.137)
H18: at (-1.660, -2.623, 0.510)
H19: at (-2.187, -1.100, -0.186)
H20: at (0.316, -2.595, -0.818)
H21: at (-0.477, -1.332, -1.736)
H22: at (1.655, -1.113, 0.374)
H23: at (3.264, -0.421, -2.496)
H24: at (-0.105, 1.460, -1.571)

Bonds of each atom but hydrogen, with their lengths:
C1: O2 1.416, H12 1.093, H13 1.085, H14 1.092
O2: C1 1.416, C3 1.431
C3: O2 1.431, C4 1.523, C7 1.532, H15 1.092
C4: C3 1.523, C5 1.531, H16 1.090, H17 1.092
C5: C4 1.531, C6 1.547, H18 1.087, H19 1.089
C6: C5 1.547, C7 1.547, H20 1.088, H21 1.088
C7: C3 1.532, C6 1.547, P8 1.799, H22 1.092
P8: C7 1.799, O9 1.462, O10 1.589, O11 1.578
O9: P8 1.462
O10: P8 1.589, H23 0.962
O11: P8 1.578, H24 0.972

Double bond: P8=O9

SMILES: CO[C@H]1CCC[C@H]1P(=O)(O)O

N1: at (0.260, -0.947, -4.502)
C2: at (-0.725, -0.620, -3.994)
C3: at (-1.954, -0.191, -3.328)
C4: at (-1.747, 0.193, -1.879)
C5: at (-2.849, 0.219, -1.027)
C6: at (-2.693, 0.599, 0.301)
C7: at (-1.440, 0.949, 0.785)
C8: at (-0.329, 0.927, -0.056)
C9: at (1.038, 1.266, 0.482)
C10: at (1.605, 0.177, 1.361)
C11: at (1.629, -1.152, 0.945)
C12: at (2.182, -2.113, 1.780)
N13: at (2.699, -1.848, 2.984)
C14: at (2.670, -0.574, 3.377)
C15: at (2.141, 0.460, 2.612)
C16: at (-0.495, 0.548, -1.386)
H17: at (-2.359, 0.653, -3.889)
H18: at (-2.681, -1.000, -3.402)
H19: at (-3.826, -0.060, -1.401)
H20: at (-3.551, 0.617, 0.958)
H21: at (-1.320, 1.231, 1.823)
H22: at (1.720, 1.439, -0.353)
H23: at (0.991, 2.193, 1.054)
H24: at (1.219, -1.441, -0.014)
H25: at (2.211, -3.150, 1.470)
H26: at (3.088, -0.368, 4.353)
H27: at (2.149, 1.473, 2.991)
H28: at (0.367, 0.520, -2.042)

Bonds of each atom but hydrogen, with their lengths:
N1: C2 1.156
C2: N1 1.156, C3 1.462
C3: C2 1.462, C4 1.513, H17 1.091, H18 1.090
C4: C3 1.513, C5 1.393, C16 1.392
C5: C4 1.393, C6 1.390, H19 1.083
C6: C5 1.390, C7 1.388, H20 1.081
C7: C6 1.388, C8 1.394, H21 1.082
C8: C7 1.394, C9 1.508, C16 1.393
C9: C8 1.508, C10 1.510, H22 1.092, H23 1.090
C10: C9 1.510, C11 1.393, C15 1.390
C11: C10 1.393, C12 1.388, H24 1.082
C12: C11 1.388, N13 1.337, H25 1.083
N13: C12 1.337, C14 1.334
C14: N13 1.334, C15 1.391, H26 1.082
C15: C10 1.390, C14 1.391, H27 1.082
C16: C4 1.392, C8 1.393, H28 1.084

Triple bond: N1#C2
Aromatic bonds: C4:C5, C4:C16, C5:C6, C6:C7, C7:C8, C8:C16, C10:C11, C10:C15, C11:C12, C12:N13, N13:C14, C14:C15

SMILES: N#CCc1cccc(Cc2ccncc2)c1

C1: at (0.941, -2.070, -3.402)
S2: at (2.050, -1.305, -2.206)
C3: at (1.350, 0.367, -2.191)
C4: at (0.055, 0.236, -1.455)
O5: at (-1.018, 0.061, -1.992)
C6: at (0.137, 0.252, 0.076)
O7: at (1.137, 0.611, 0.643)
C8: at (-1.124, -0.182, 0.789)
O9: at (-0.966, -0.100, 2.191)
C10: at (-0.974, 1.164, 2.679)
C11: at (-0.694, 1.168, 4.148)
O12: at (-1.186, 2.127, 1.991)
H13: at (1.047, -1.598, -4.376)
H14: at (-0.093, -2.009, -3.072)
H15: at (1.239, -3.112, -3.472)
H16: at (2.053, 0.992, -1.648)
H17: at (1.191, 0.728, -3.204)
H18: at (-1.326, -1.226, 0.554)
H19: at (-1.959, 0.423, 0.440)
H20: at (-1.378, 0.494, 4.658)
H21: at (0.318, 0.805, 4.314)
H22: at (-0.797, 2.175, 4.532)

Bonds of each atom but hydrogen, with their lengths:
C1: S2 1.802, H13 1.088, H14 1.087, H15 1.086
S2: C1 1.802, C3 1.813
C3: S2 1.813, C4 1.495, H16 1.086, H17 1.087
C4: C3 1.495, O5 1.213, C6 1.533
O5: C4 1.213
C6: C4 1.533, O7 1.204, C8 1.512
O7: C6 1.204
C8: C6 1.512, O9 1.413, H18 1.089, H19 1.089
O9: C8 1.413, C10 1.355
C10: O9 1.355, C11 1.495, O12 1.202
C11: C10 1.495, H20 1.087, H21 1.088, H22 1.083
O12: C10 1.202

Double bonds: C4=O5, C6=O7, C10=O12

SMILES: CSCC(=O)C(=O)COC(C)=O